Computed bonds broken and formed (gas phase, 298.15 K, bond dissociation enthalpies in kJ/mol, ±2 kJ/mol)

CC(C)(C)c1ccsc1 + CCl (chloromethane) → CC (ethane) + CC(C)(Cl)c1ccsc1: ΔH -12.5 kJ/mol
  broken: C-C in CC(C)(C)c1ccsc1 322.0, C-Cl in CCl (chloromethane) 349.7
  formed: C-C in CC (ethane) 376.5, C-Cl in CC(C)(Cl)c1ccsc1 307.7

CC(C)(C)c1cscc1C(C)(C)C + F (hydrogen fluoride) → CC(C)(C)c1cscc1F + CC(C)C (isobutane): ΔH 11.1 kJ/mol
  broken: C-C in CC(C)(C)c1cscc1C(C)(C)C 368.1, F-H in F (hydrogen fluoride) 570.3
  formed: C-F in CC(C)(C)c1cscc1F 522.4, C-H in CC(C)C (isobutane) 404.9

CC(C)(C)c1cscc1C(F)(F)F + CCl (chloromethane) → C (methane) + CC(C)(C)c1csc(Cl)c1C(F)(F)F: ΔH 14.3 kJ/mol
  broken: H-C in CC(C)(C)c1cscc1C(F)(F)F 495.8, C-Cl in CCl (chloromethane) 349.7
  formed: H-C in C (methane) 438.0, C-Cl in CC(C)(C)c1csc(Cl)c1C(F)(F)F 393.2

CC(C)(C)c1cscc1C(N)=O + [H][H] (hydrogen) → CC(C)(C)c1ccsc1 + NC=O (formamide): ΔH -18.2 kJ/mol
  broken: C-C in CC(C)(C)c1cscc1C(N)=O 418.2, H-H in [H][H] (hydrogen) 435.4
  formed: C-H in CC(C)(C)c1ccsc1 479.2, C-H in NC=O (formamide) 392.6